Conformers of CO/C=C/C=C\C=C/Oc1ccccc1, computed (gas phase, atoms numbered as in the SMILES, hydrogens last, from a machine-learned potential, ±0.1 kcal/mol):

conformer	shape	energy above the lowest (kcal/mol)
1	C1-O2-C3-C4 -1°; C3-C4-C5-C6 -180°; C5-C6-C7-C8 -178°; C7-C8-O9-C10 -153°; C8-O9-C10-C11 -154°	0.00
2	C1-O2-C3-C4 0°; C3-C4-C5-C6 179°; C5-C6-C7-C8 179°; C7-C8-O9-C10 149°; C8-O9-C10-C11 -27°	0.00
3	C1-O2-C3-C4 -2°; C3-C4-C5-C6 -178°; C5-C6-C7-C8 44°; C7-C8-O9-C10 -140°; C8-O9-C10-C11 -166°	1.14
4	C1-O2-C3-C4 -179°; C3-C4-C5-C6 -179°; C5-C6-C7-C8 177°; C7-C8-O9-C10 154°; C8-O9-C10-C11 -28°	1.92
5	C1-O2-C3-C4 173°; C3-C4-C5-C6 178°; C5-C6-C7-C8 180°; C7-C8-O9-C10 149°; C8-O9-C10-C11 -27°	1.95